**Proton affinities (calculated, isolated molecules, 298.15 K, ±2 kJ/mol)**

**CC(C)(C)C1CCN(C#N)CC1**

ion formed	atom	proton affinity (kJ/mol)
CC(C)(C)C1CCN(C#[NH+])CC1	N	882
CC(C)(C)C1CC[NH+](C#N)CC1	N	828

**CC(C)(C)C1CCN(C(F)(F)F)CC1**

ion formed	atom	proton affinity (kJ/mol)
CC(C)(C)C1CC[NH+](C(F)(F)F)CC1	N	878

**CC(C)(C)C1CCN(C(N)=O)CC1**

ion formed	atom	proton affinity (kJ/mol)
CC(C)(C)C1CCN(C(N)=[OH+])CC1	O	927

**CC(C)(C)C1CCN(C2CC2)CC1**

ion formed	atom	proton affinity (kJ/mol)
CC(C)(C)C1CC[NH+](C2CC2)CC1	N	976